Reaction enthalpies from bond strengths (calculated, isolated molecules, 298.15 K, bond dissociation enthalpies in kcal/mol, machine-learned potential, ±0.6 kcal/mol)

CC(=O)CC(=O)c1cccc(C(=O)O)c1 + S -> CC(=O)S + CC(=O)c1cccc(C(=O)O)c1; broken C-C in CC(=O)CC(=O)c1cccc(C(=O)O)c1 77.1, S-H in S 90.9; formed C-S in CC(=O)S 74.1, C-H in CC(=O)c1cccc(C(=O)O)c1 96.8; ΔH 168.0 - 170.9 = -2.9 kcal/mol